Calculated geometry (isolated molecules, Å, at the energy minimum)

35
C9H12ClN7O4S2
N 0.2345 0.1239 4.3355
H -1.1523 -0.1539 2.9308
O -2.8036 1.7748 0.5694
S -0.6780 -1.7849 0.4570
N -2.1274 0.4444 -3.1061
C 0.9446 -1.0295 -2.8152
H 1.8342 2.2921 3.0704
N -3.5949 -0.2780 -0.5419
H 2.0143 -0.7157 0.1642
H 0.4633 -0.2081 -4.6775
Cl 1.9763 -2.0863 -3.8832
O 1.4662 0.7333 4.5848
C 0.0177 0.9215 0.7801
N 0.7249 1.7175 0.0143
H 1.6349 0.4714 5.4925
O -2.9938 -0.3640 1.8312
C -1.0453 0.1538 -3.4064
C -0.2030 0.3092 3.1534
H -0.9525 0.1770 -0.8813
C 1.5697 2.3998 0.8616
H 2.7300 -1.9258 -0.9137
C 0.5752 -2.0913 -0.8091
H 0.7735 -3.1575 -0.7082
H -3.4098 0.1139 -1.4616
H -3.6108 -1.2879 -0.5225
N 0.3805 1.0355 2.1033
N 1.7670 -0.3465 -1.8906
S -2.6960 0.3593 0.6347
C -0.9751 -0.0160 0.1901
O 0.0504 -1.8403 -2.1162
C 1.8805 -1.2608 -0.7643
C 1.3815 1.9977 2.1468
H 2.2604 3.1362 0.4927
N 0.2188 -0.1547 -3.7031
H 1.3443 0.5401 -1.6123

Structure: N#CN[C@@]1(Cl)NC[C@@H](S[C@H](c2nccn2/C=N\O)S(N)(=O)=O)O1

34
C11H16F3N3O
F 1.7158 -3.2271 1.7431
H 0.1431 2.9393 -0.3081
C -1.6699 -0.8074 -1.2741
H -1.6920 -0.0713 0.7503
C 0.2368 -1.6702 -0.0913
H 1.6455 2.0117 1.2277
C 0.8422 0.7410 -2.1262
C -1.5767 1.6532 -0.5012
O 1.5962 -2.1432 -0.1954
H 2.1343 0.0776 -0.8017
C 0.2605 -0.1489 0.1002
C -0.7772 2.7277 0.2404
H -0.2246 -2.1062 0.7945
N 1.2048 0.4698 -0.8671
F 1.0448 -4.2888 0.0044
H -1.2368 1.9114 2.2047
C -1.2081 0.2003 -0.1898
H -2.6424 -1.2192 -1.0111
H -1.4923 1.8316 -1.5729
H -1.3599 3.6495 0.2215
C -0.5896 -1.9065 -1.3408
H -1.7702 -0.3161 -2.2396
C -0.4053 2.3949 1.6855
F 3.1002 -3.6500 0.1489
H 1.4751 -0.3958 1.6913
H 0.0461 -1.7705 -2.2151
C 0.8494 1.5411 1.8179
N 0.6495 0.1409 1.4525
H 1.1714 1.5350 2.8590
H -0.2048 3.3286 2.2140
N 0.5111 1.0280 -3.2026
H -0.9944 -2.9145 -1.3751
H -2.6357 1.7617 -0.2565
C 1.8530 -3.3078 0.4129

Structure: N#CN[C@@]12NCCCC[C@H]1CC[C@H]2OC(F)(F)F